## Bond dissociation enthalpies of CSC1CCC(C(=O)O)CC1 (computed, gas phase, 298.15 K, machine-learned potential, ±2 kJ/mol)

bond: radicals formed | bond dissociation enthalpy (kJ/mol)
O-H: CSC1CCC(C([O])=O)CC1 + hydrogen atom, [H] | 457.6
C-O: CSC1CCC([C]=O)CC1 + hydroxyl radical, [OH] | 457.1
C-H: CSC1C[CH]C(C(=O)O)CC1 + hydrogen atom, [H] | 417.1
C-H: CSC1[CH]CC(C(=O)O)CC1 + hydrogen atom, [H] | 412.2
C-H: [CH2]SC1CCC(C(=O)O)CC1 + hydrogen atom, [H] | 390.8
C-H: CS[C]1CCC(C(=O)O)CC1 + hydrogen atom, [H] | 387.6
C-C: CSC1CC[CH]CC1 + O=[C]O | 384.9
C-H: CSC1CC[C](C(=O)O)CC1 + hydrogen atom, [H] | 381.1
C-S: methyl radical, [CH3] + O=C(O)C1CCC([S])CC1 | 308.1
C-S: C[S] + O=C(O)C1CC[CH]CC1 | 304.4